**Calculated vibrations of CN(C)c1ccnc([N+](=O)[O-])c1, C7H9N3O2 (gas phase, harmonic)**

Harmonic vibrations (cm^-1): 22, 70, 82, 138, 151, 171, 206, 267, 302, 350, 411, 438, 481, 546, 561, 580, 708, 721, 776, 798, 839, 878, 892, 987, 994, 1014, 1090, 1115, 1143, 1154, 1159, 1220, 1266, 1308, 1358, 1381, 1412, 1448, 1466, 1485, 1496, 1503, 1520, 1531, 1559, 1591, 1613, 1667, 3010, 3015, 3086, 3091, 3146, 3156, 3184, 3231, 3266
Zero-point energy: 4.467 eV
Entropy at 298.15 K (vibrations below 60 cm^-1 counted as 60): 439.3 J/(mol K)
Rotational constants (GHz): 1.905, 0.610, 0.465